**Computed effects of one substituent (isolated molecules, 298.15 K, ±2 kJ/mol)**

Bond dissociation enthalpy

substituent,molecule,product,bond dissociation enthalpy (kJ/mol)
formyl,NC(O)(S)CC=O,NC(O)(S)[CH]C=O + [H],375
tert-butyl,CC(C)(C)CC(N)(O)S,CC(C)(C)[CH]C(N)(O)S + [H],409
acetoxy,CC(=O)OCC(N)(O)S,CC(=O)O[CH]C(N)(O)S + [H],421
trifluoromethyl,NC(O)(S)CC(F)(F)F,NC(O)(S)[CH]C(F)(F)F + [H],423
fluoro,NC(O)(S)CF,NC(O)(S)[CH]F + [H],424

Deprotonation enthalpy

substituent,molecule,product,deprotonation enthalpy (kJ/mol)
carboxy,O=C(O)CC#CCC(F)(F)F,O=C(O)[CH-]C#CCC(F)(F)F,1439
cyano,N#CCC#CCC(F)(F)F,N#C[CH-]C#CCC(F)(F)F,1440
methylsulfonyl,CS(=O)(=O)CC#CCC(F)(F)F,CS(=O)(=O)[CH-]C#CCC(F)(F)F,1442
acetyl,CC(=O)CC#CCC(F)(F)F,CC(=O)[CH-]C#CCC(F)(F)F,1444
methoxycarbonyl,COC(=O)CC#CCC(F)(F)F,COC(=O)[CH-]C#CCC(F)(F)F,1457

substituent,molecule,product,deprotonation enthalpy (kJ/mol)
cyano,N#Cc1cc(F)[nH]n1,N#Cc1cc(F)[n-]n1,1361
formyl,O=Cc1cc(F)[nH]n1,O=Cc1cc(F)[n-]n1,1379
vinyl,C=Cc1cc(F)[nH]n1,C=Cc1cc(F)[n-]n1,1422
cyclopropyl,Fc1cc(C2CC2)n[nH]1,Fc1cc(C2CC2)n[n-]1,1439
amino,Nc1cc(F)[nH]n1,Nc1cc(F)[n-]n1,1447